**Bond dissociation enthalpy by substituent (computed, isolated molecules, 298.15 K, ±0.5 kcal/mol)**

| substituent | molecule | product | bond dissociation enthalpy (kcal/mol) |
| --- | --- | --- | --- |
| aminomethyl | NCC1=CC1C(F)(F)F | NCC1=[C]C1C(F)(F)F + [H] | 111.4 |
| 2-hydroxyethyl | OCCC1=CC1C(F)(F)F | OCCC1=[C]C1C(F)(F)F + [H] | 111.6 |
| carboxymethyl | O=C(O)CC1=CC1C(F)(F)F | O=C(O)CC1=[C]C1C(F)(F)F + [H] | 112.1 |
| H | FC(F)(F)C1C=C1 | FC(F)(F)C1[C]=C1 + [H] | 112.4 |
| difluoromethyl | FC(F)C1=CC1C(F)(F)F | FC(F)C1=[C]C1C(F)(F)F + [H] | 114.2 |
| amino | NC1=CC1C(F)(F)F | NC1=[C]C1C(F)(F)F + [H] | 114.3 |